Computed bond dissociation enthalpies (gas phase, 298.15 K, machine-learned potential, ±0.6 kcal/mol)

N#Cc1ccc(C2COC(=O)C2)cc1:

bond: radicals formed; bond dissociation enthalpy (kcal/mol)
C-C: [C]#N + O=C1CC(c2cc[c]cc2)CO1; 133.4
C-H: N#Cc1[c]cc(C2COC(=O)C2)cc1 + [H]; 114.6
C-H: N#Cc1c[c]c(C2COC(=O)C2)cc1 + [H]; 112.6
C-C: N#Cc1cc[c]cc1 + O=C1C[CH]CO1; 100.7
C-H: N#Cc1ccc(C2[CH]OC(=O)C2)cc1 + [H]; 96.8
C-H: N#Cc1ccc(C2[CH]C(=O)OC2)cc1 + [H]; 95.7
C-H: N#Cc1ccc([C]2COC(=O)C2)cc1 + [H]; 84.8

N#Cc1ccc(C2COC(=O)C2C2CC2)cc1:

C-C: [C]#N + O=C1OCC(c2cc[c]cc2)C1C1CC1; 133.5
C-H: N#Cc1[c]cc(C2COC(=O)C2C2CC2)cc1 + [H]; 114.6
C-H: N#Cc1c[c]c(C2COC(=O)C2C2CC2)cc1 + [H]; 112.5
C-H: N#Cc1ccc(C2COC(=O)C2C2[CH]C2)cc1 + [H]; 109.0
C-H: N#Cc1ccc(C2COC(=O)C2[C]2CC2)cc1 + [H]; 106.2
C-C: N#Cc1cc[c]cc1 + O=C1OC[CH]C1C1CC1; 102.5
C-H: N#Cc1ccc(C2[CH]OC(=O)C2C2CC2)cc1 + [H]; 97.3
C-C: N#Cc1ccc(C2[CH]C(=O)OC2)cc1 + [CH]1CC1; 95.0
C-H: N#Cc1ccc(C2COC(=O)[C]2C2CC2)cc1 + [H]; 88.2
C-H: N#Cc1ccc([C]2COC(=O)C2C2CC2)cc1 + [H]; 86.4

N#Cc1ccc(C2COC(=O)C2F)cc1:

C-C: [C]#N + O=C1OCC(c2cc[c]cc2)C1F; 133.1
C-H: N#Cc1[c]cc(C2COC(=O)C2F)cc1 + [H]; 114.9
C-H: N#Cc1c[c]c(C2COC(=O)C2F)cc1 + [H]; 113.0
C-F: N#Cc1ccc(C2[CH]C(=O)OC2)cc1 + [F]; 103.4
C-C: N#Cc1cc[c]cc1 + O=C1OC[CH]C1F; 101.5
C-H: N#Cc1ccc(C2[CH]OC(=O)C2F)cc1 + [H]; 97.2
C-H: N#Cc1ccc(C2COC(=O)[C]2F)cc1 + [H]; 93.7
C-H: N#Cc1ccc([C]2COC(=O)C2F)cc1 + [H]; 86.5

N#Cc1ccc(C2COC(=O)C2[N+](=O)[O-])cc1:

C-C: [C]#N + O=C1OCC(c2cc[c]cc2)C1[N+](=O)[O-]; 132.7
C-H: N#Cc1[c]cc(C2COC(=O)C2[N+](=O)[O-])cc1 + [H]; 114.9
C-H: N#Cc1c[c]c(C2COC(=O)C2[N+](=O)[O-])cc1 + [H]; 112.6
C-C: N#Cc1cc[c]cc1 + O=C1OC[CH]C1[N+](=O)[O-]; 100.8
C-H: N#Cc1ccc(C2[CH]OC(=O)C2[N+](=O)[O-])cc1 + [H]; 97.8
C-H: N#Cc1ccc(C2COC(=O)[C]2[N+](=O)[O-])cc1 + [H]; 97.1
C-H: N#Cc1ccc([C]2COC(=O)C2[N+](=O)[O-])cc1 + [H]; 85.4
C-N: N#Cc1ccc(C2[CH]C(=O)OC2)cc1 + O=[N+][O-]; 50.5

NC(=O)C1C(=O)OCC1O:

N-H: [NH]C(=O)C1C(=O)OCC1O + [H]; 116.5
O-H: NC(=O)C1C(=O)OCC1[O] + [H]; 110.7
C-N: [NH2] + O=[C]C1C(=O)OCC1O; 107.7
C-H: NC(=O)C1C(=O)O[CH]C1O + [H]; 99.3
C-O: NC(=O)C1[CH]COC1=O + [OH]; 98.3
C-H: NC(=O)C1[C](O)COC1=O + [H]; 94.9
C-H: NC(=O)[C]1C(=O)OCC1O + [H]; 92.4
C-C: N[C]=O + O=C1[CH]C(O)CO1; 90.0

NC(=O)C1COC(=O)C1:

N-H: [NH]C(=O)C1COC(=O)C1 + [H]; 113.0
C-N: [NH2] + O=[C]C1COC(=O)C1; 100.6
C-H: NC(=O)C1[CH]OC(=O)C1 + [H]; 97.5
C-H: NC(=O)C1[CH]C(=O)OC1 + [H]; 96.3
C-H: NC(=O)[C]1COC(=O)C1 + [H]; 92.4
C-C: N[C]=O + O=C1C[CH]CO1; 85.0